Computed geometry (gas phase, Å, at the energy minimum)

24
C9H10N2O3
O 0.59 -3.04 -1.92
O -0.96 4.17 2.19
N -0.00 -1.23 -0.09
O 0.79 3.54 1.08
C -2.63 0.45 1.85
C -0.88 1.99 1.44
C 1.35 -2.10 -1.89
C -1.94 -0.52 1.15
C 2.59 -2.01 -2.73
H 0.80 1.32 0.32
H 0.88 -0.05 -1.61
C -0.69 -0.24 0.58
H 3.47 -2.14 -2.10
H -0.53 -2.04 -0.38
H -2.64 2.51 2.55
N -0.31 3.34 1.58
H -3.60 0.21 2.28
H 2.58 -2.79 -3.49
H 2.00 -0.69 -0.42
H 2.67 -1.03 -3.21
C -0.16 1.05 0.73
H -2.35 -1.51 1.04
C -2.12 1.73 2.01
C 1.08 -0.92 -0.97
SMILES: CC(=O)CNc1cccc([N+](=O)[O-])c1